## Tautomers, computed (gas phase, 298.15 K, ±0.5 kcal/mol)

{"tautomer_a": "N=C(CO)C(O)=NC=C(O)O", "tautomer_b": "NC(C=O)C(=O)NCC(=O)O", "delta_h_a_to_b_kcal_per_mol": -31.3, "delta_g_a_to_b_kcal_per_mol": -31.6, "b_at_equilibrium": ">99"}
{"tautomer_a": "NC(=CO)C(=O)NC=C(O)O", "tautomer_b": "NC(C=O)C(=O)NCC(=O)O", "delta_h_a_to_b_kcal_per_mol": -18.2, "delta_g_a_to_b_kcal_per_mol": -19.6, "b_at_equilibrium": ">99"}
{"tautomer_a": "NC(C=O)=C(O)NCC(=O)O", "tautomer_b": "NC(C=O)C(=O)NCC(=O)O", "delta_h_a_to_b_kcal_per_mol": -13.3, "delta_g_a_to_b_kcal_per_mol": -13.4, "b_at_equilibrium": ">99"}
{"tautomer_a": "NC(=CO)C(O)=NCC(=O)O", "tautomer_b": "NC(C=O)C(=O)NCC(=O)O", "delta_h_a_to_b_kcal_per_mol": -12.8, "delta_g_a_to_b_kcal_per_mol": -14.0, "b_at_equilibrium": ">99"}
{"tautomer_a": "C=CCNC(O)=CS", "tautomer_b": "C=CCNC(=O)CS", "delta_h_a_to_b_kcal_per_mol": -20.4, "delta_g_a_to_b_kcal_per_mol": -20.8, "b_at_equilibrium": ">99"}
{"tautomer_a": "C=CCN=C(O)CS", "tautomer_b": "C=CCNC(=O)CS", "delta_h_a_to_b_kcal_per_mol": -14.3, "delta_g_a_to_b_kcal_per_mol": -14.9, "b_at_equilibrium": ">99"}
{"tautomer_a": "C=CCNC(O)C=S", "tautomer_b": "C=CCNC(=O)CS", "delta_h_a_to_b_kcal_per_mol": -30.0, "delta_g_a_to_b_kcal_per_mol": -30.8, "b_at_equilibrium": ">99"}